Distorted molecules, calculated positions (Å), displacements from the relaxed shape (Å), forces (kcal/mol/Å, ±0.2) and work on the way back, half of force times distance (kcal/mol). Atoms in the order of the SMILES, hydrogens last

C#CCCC=C=CC(F)F

atom x y z dx dy dz Fx Fy Fz work
C1 1.500 -1.945 -0.637 0.000 0.000 0.000 0.0 0.2 0.3 0.0
C2 1.480 -0.869 -1.177 0.000 0.000 0.000 0.3 0.2 -0.7 0.0
C3 1.412 0.437 -1.830 0.000 0.000 0.000 1.4 -0.7 2.7 0.0
C4 0.084 1.157 -1.551 0.000 0.000 0.000 -12.1 -41.3 -86.3 0.0
C5 -0.250 1.273 -0.217 -0.192 -0.234 -0.120 188.5 198.0 -20.6 40.0
C6 -0.867 0.884 0.718 0.000 0.000 0.000 -124.4 -96.0 126.4 0.0
C7 -1.645 0.211 1.524 0.000 0.000 0.000 -8.7 -6.0 15.7 0.0
C8 -1.149 -1.018 2.204 0.000 0.000 0.000 0.0 3.8 0.8 0.0
F9 -1.212 -0.868 3.556 0.000 0.000 0.000 0.6 -1.4 1.4 0.0
F10 -1.952 -2.075 1.902 0.000 0.000 0.000 -0.2 0.5 -0.3 0.0
H11 1.531 -2.898 -0.169 0.000 0.000 0.000 -0.1 -0.2 0.0 0.0
H12 1.533 0.306 -2.906 0.000 0.000 0.000 -1.3 0.9 0.7 0.0
H13 2.246 1.054 -1.489 0.000 0.000 0.000 -0.5 0.8 1.2 0.0
H14 -0.743 0.521 -1.860 0.000 0.000 0.000 1.4 -7.5 -28.6 0.0
H15 0.051 2.068 -2.150 0.000 0.000 0.000 -2.0 1.9 9.5 0.0
H16 0.580 2.289 0.302 0.000 0.000 0.000 -44.2 -54.2 -24.6 0.0
H17 -2.665 0.511 1.731 0.000 0.000 0.000 1.4 1.1 2.1 0.0
H18 -0.127 -1.270 1.928 0.000 0.000 0.000 -0.1 -0.1 0.2 0.0

Sum of the work: 40.0 kcal/mol. Energy above the relaxed shape: 51.3 kcal/mol

NCC(=O)OCB(O)O

atom x y z dx dy dz Fx Fy Fz work
N1 1.858 2.286 -0.419 0.000 0.000 0.000 -1.0 -3.4 2.3 0.0
C2 1.732 1.307 0.639 0.000 0.000 0.000 -4.5 8.6 -10.7 0.0
C3 0.516 0.404 0.642 0.000 0.000 0.000 -16.5 -0.6 -8.3 0.0
O4 0.382 -0.537 1.390 0.000 0.000 0.000 -13.9 44.4 -47.3 0.0
O5 -0.684 0.857 -0.527 -0.276 0.105 -0.270 154.4 7.7 92.4 33.4
C6 -1.558 -0.123 -0.251 0.000 0.000 0.000 -72.7 -26.9 -26.1 0.0
B7 -1.143 -1.649 -0.386 0.000 0.000 0.000 -1.4 7.1 -5.1 0.0
O8 -0.150 -1.954 -1.260 0.000 0.000 0.000 3.8 -3.5 0.1 0.0
O9 -1.818 -2.663 0.226 0.000 0.000 0.000 0.7 -1.4 1.6 0.0
H10 1.049 2.890 -0.434 0.000 0.000 0.000 -0.6 -0.1 0.3 0.0
H11 1.878 1.823 -1.318 0.000 0.000 0.000 -0.3 -0.3 0.4 0.0
H12 1.739 1.812 1.606 0.000 0.000 0.000 -1.9 -0.4 0.4 0.0
H13 2.598 0.648 0.638 0.000 0.000 0.000 -0.4 -1.9 -0.6 0.0
H14 -2.153 0.207 -1.099 0.000 0.000 0.000 -41.2 -31.1 -3.5 0.0
H15 -2.130 0.065 0.660 0.000 0.000 0.000 -3.1 -0.2 5.3 0.0
H16 0.041 -2.896 -1.270 0.000 0.000 0.000 -0.8 1.1 -0.6 0.0
H17 -2.435 -2.369 0.895 0.000 0.000 0.000 -0.6 0.8 -0.6 0.0

Sum of the work: 33.4 kcal/mol. Energy above the relaxed shape: 46.0 kcal/mol

CSC(=C=O)CCO

atom x y z dx dy dz Fx Fy Fz work
C1 2.145 -0.819 -0.700 0.000 0.000 0.000 -3.2 2.2 -1.6 0.0
S2 1.419 -0.349 0.887 0.000 0.000 0.000 10.7 -17.0 5.1 0.0
C3 0.259 0.879 0.387 0.000 0.000 0.000 -176.3 -528.9 -149.3 0.0
C4 0.571 1.887 0.649 -0.067 -0.214 -0.060 241.8 757.1 206.9 95.3
O5 0.975 3.172 1.009 0.000 0.000 0.000 -65.8 -204.2 -59.1 0.0
C6 -1.044 0.591 -0.319 0.000 0.000 0.000 -12.6 -10.5 -7.7 0.0
C7 -1.917 -0.430 0.401 0.000 0.000 0.000 0.7 -0.9 1.0 0.0
O8 -1.427 -1.753 0.279 0.000 0.000 0.000 -0.1 1.0 -1.0 0.0
H9 2.653 0.031 -1.147 0.000 0.000 0.000 0.3 -0.3 0.4 0.0
H10 2.866 -1.607 -0.490 0.000 0.000 0.000 -0.4 0.9 1.4 0.0
H11 1.380 -1.205 -1.369 0.000 0.000 0.000 0.3 -0.1 0.2 0.0
H12 -1.599 1.526 -0.419 0.000 0.000 0.000 1.9 -0.2 0.9 0.0
H13 -0.849 0.221 -1.328 0.000 0.000 0.000 2.0 0.9 1.3 0.0
H14 -2.029 -0.148 1.451 0.000 0.000 0.000 -0.4 0.0 0.4 0.0
H15 -2.907 -0.436 -0.054 0.000 0.000 0.000 1.0 0.8 0.4 0.0
H16 -0.565 -1.777 0.704 0.000 0.000 0.000 0.1 -0.7 0.7 0.0

Sum of the work: 95.3 kcal/mol. Energy above the relaxed shape: 89.3 kcal/mol

O=C(CC(F)(F)F)SCCCO

atom x y z dx dy dz Fx Fy Fz work
O1 -0.908 -0.805 -0.489 -0.082 0.018 -0.017 12.0 48.4 -7.5 0.0
C2 -0.635 0.353 -0.828 -0.049 0.047 0.000 2.5 -36.9 1.3 0.9
C3 -0.489 0.765 -2.291 0.010 0.041 -0.006 -23.4 -76.0 34.4 1.8
C4 -0.724 -0.421 -3.223 0.038 -0.022 0.033 -57.6 9.7 -32.1 1.7
F5 -2.020 -0.987 -3.143 -0.035 -0.078 -0.025 50.9 32.1 -0.2 2.1
F6 0.102 -1.428 -3.115 -0.017 -0.038 0.017 9.3 4.2 5.1 0.1
F7 -0.611 0.099 -4.491 0.054 0.034 0.020 -3.2 -17.6 19.3 0.2
S8 -0.331 1.721 0.241 -0.028 0.058 -0.018 2.1 -25.1 15.2 0.9
C9 -0.480 0.838 1.851 0.028 -0.031 -0.021 -33.5 87.0 36.3 2.2
C10 0.757 0.355 2.532 -0.037 -0.035 0.035 43.5 77.0 -34.8 2.8
C11 1.393 -0.737 1.753 -0.039 0.045 -0.017 54.3 -42.5 31.7 2.3
O12 0.616 -1.917 1.796 0.006 0.015 0.010 -1.6 -3.6 2.9 0.0
H13 -1.138 1.559 -2.424 0.080 0.041 0.055 -39.5 30.0 -19.9 1.5
H14 0.448 1.147 -2.480 -0.047 0.027 0.006 53.7 13.7 -7.7 1.1
H15 -1.015 1.692 2.500 -0.031 0.065 0.008 25.3 -45.5 -27.9 2.0
H16 -1.168 0.056 1.736 0.044 0.006 0.000 -25.4 -22.0 -9.3 0.6
H17 1.478 1.269 2.617 -0.028 0.052 0.068 -20.7 -35.2 -6.9 0.9
H18 0.551 0.136 3.539 -0.023 0.059 0.019 -9.3 -20.1 27.0 0.2
H19 2.388 -1.027 2.282 0.029 0.024 0.009 -34.2 12.8 -24.3 0.5
H20 1.618 -0.506 0.711 -0.070 -0.006 -0.033 1.2 10.5 2.8 0.1
H21 -0.010 -1.866 1.076 0.016 -0.027 0.006 -6.3 -0.9 -5.3 0.1

Sum of the work: 22.0 kcal/mol. Energy above the relaxed shape: 22.8 kcal/mol

O=[N+]([O-])/C=C/C=C\C=C/S

atom x y z dx dy dz Fx Fy Fz work
O1 -0.519 1.834 3.170 0.004 -0.058 -0.061 -34.8 6.3 -12.0 -0.1
N2 0.678 1.870 3.116 -0.019 0.040 -0.046 59.4 -35.4 -10.0 1.0
O3 1.396 2.219 4.042 -0.075 -0.081 0.054 9.8 10.7 -0.2 0.8
C4 1.402 1.231 1.928 0.093 0.072 -0.105 -112.0 0.9 -0.8 5.1
C5 0.527 0.634 1.002 -0.026 0.021 -0.073 222.1 55.8 85.3 5.4
C6 1.103 -0.073 0.048 -0.022 -0.012 0.113 97.6 -72.6 -152.4 9.2
C7 0.384 -0.638 -1.034 -0.025 -0.010 0.029 160.1 -28.0 -13.7 2.1
C8 -0.916 -0.719 -1.039 0.114 -0.060 0.131 -135.2 -64.8 -125.9 14.0
C9 -1.690 -1.316 -2.109 0.004 -0.072 0.076 144.0 13.1 22.9 -0.7
S10 -0.884 -2.050 -3.578 0.032 0.009 -0.055 -47.5 9.3 22.9 1.3
H11 2.423 1.037 2.008 0.038 -0.131 -0.074 31.6 5.8 6.5 0.0
H12 -0.382 0.673 1.161 0.136 -0.022 -0.022 -201.1 14.7 29.1 14.2
H13 2.308 -0.137 -0.141 0.103 -0.027 -0.028 -72.0 9.2 23.8 4.2
H14 0.954 -1.203 -1.953 -0.013 -0.101 -0.091 -25.9 35.7 59.3 4.3
H15 -1.517 -0.187 -0.435 0.109 0.002 -0.033 -41.9 35.3 59.9 3.2
H16 -2.688 -1.267 -2.139 0.085 -0.038 0.067 -80.3 2.8 -0.3 3.5
H17 -2.122 -2.289 -4.145 -0.080 0.088 0.018 25.9 1.3 5.5 0.9

Sum of the work: 68.6 kcal/mol. Energy above the relaxed shape: 68.5 kcal/mol

CO/C=N\CCN

atom x y z dx dy dz Fx Fy Fz work
C1 -0.597 3.287 0.118 -0.021 0.090 0.016 136.3 -64.0 -9.5 4.4
O2 -0.516 1.827 0.201 0.064 0.046 -0.043 -47.5 -18.4 28.4 2.6
C3 0.560 1.087 -0.149 -0.005 -0.090 0.005 37.0 329.9 -51.8 15.1
N4 0.763 -0.041 -0.119 0.010 0.027 -0.001 0.4 -240.9 7.2 3.3
C5 -0.371 -0.852 0.325 -0.029 0.043 -0.058 103.6 -84.7 89.8 5.9
C6 0.068 -2.488 0.287 -0.016 -0.142 -0.074 86.8 191.3 120.0 18.7
N7 0.389 -2.715 -0.967 0.036 0.030 0.049 -15.5 -36.4 -95.3 3.2
H8 -1.483 3.566 0.466 0.056 0.021 0.009 -84.4 21.3 33.0 2.0
H9 -0.477 3.443 -0.925 -0.025 -0.038 0.018 3.3 25.4 -17.4 0.7
H10 0.255 3.698 0.755 0.039 0.052 0.054 -26.8 -4.1 -24.3 1.3
H11 1.372 1.873 -0.598 0.030 0.027 -0.083 -29.7 -42.1 23.4 2.0
H12 -1.185 -0.808 -0.227 0.039 -0.045 0.022 -85.7 18.6 -64.1 2.8
H13 -0.572 -0.657 1.386 0.039 -0.067 -0.012 -4.7 5.7 -6.5 0.2
H14 -0.687 -2.952 0.755 0.038 0.011 0.002 -60.5 -53.3 25.7 1.4
H15 1.043 -2.398 1.064 0.096 0.065 0.037 -50.4 -16.9 -32.2 3.6
H16 1.053 -2.110 -1.372 -0.028 0.034 0.011 16.2 19.3 -2.2 -0.1
H17 0.709 -3.625 -1.006 0.001 0.067 0.042 21.6 -50.6 -24.1 2.2

Sum of the work: 69.1 kcal/mol. Energy above the relaxed shape: 68.3 kcal/mol